Geometry and vibrations, computed (isolated molecules, Å, at the energy minimum):

**COC(=O)C1=CCC[C@H]1CO, C8H12O3**

Frequencies (harmonic, cm-1): 52, 79, 120, 152, 168, 179, 216, 244, 293, 341, 356, 439, 492, 551, 623, 631, 768, 773, 825, 854, 899, 934, 942, 968, 1018, 1040, 1076, 1099, 1127, 1147, 1185, 1186, 1224, 1235, 1238, 1270, 1296, 1318, 1348, 1352, 1395, 1403, 1472, 1482, 1485, 1497, 1501, 1508, 1512, 1658, 1749, 2979, 3025, 3029, 3040, 3067, 3076, 3090, 3115, 3150, 3182, 3217, 3729
Zero-point energy: 511 kJ/mol
Entropy at 298.15 K (vibrations below 60 cm^-1 counted as 60): 430.8 J/(mol K)
Rotational constants (GHz): 1.492, 0.907, 0.584

23
C8H12O3
H -4.2175 1.2860 0.6348
O 0.8039 -0.7083 -2.7615
H 2.2008 -1.6138 -1.6443
C 1.2875 -0.1258 -0.4141
H -3.8638 0.1644 -0.7094
H 0.5527 -2.0065 -1.1577
H 3.2217 -0.3743 0.5982
C -0.0037 0.2277 0.2996
H -3.4552 1.8804 -0.8673
C 2.1687 -0.5954 0.7593
O -1.4482 0.4276 -1.5859
H -0.0526 -0.2818 -2.6317
H 2.0895 1.0173 2.2379
O -2.2712 0.8053 0.4583
C -1.2813 0.4887 -0.3848
H 2.0660 -1.6794 0.8504
H 1.7031 0.7749 -0.8769
C -3.5339 1.0492 -0.1719
H -0.6107 0.6086 2.3183
C 0.1687 0.3300 1.6249
H 1.6790 -0.5503 2.9096
C 1.2044 -1.1934 -1.5031
C 1.5919 0.0686 2.0173

**COC(=O)C1=CCC[C@H]1Oc1ccccc1, C13H14O3**

Frequencies (harmonic, cm-1): 27, 48, 54, 86, 95, 137, 145, 161, 204, 234, 249, 322, 332, 389, 420, 425, 504, 518, 538, 612, 621, 704, 714, 762, 764, 789, 809, 832, 842, 892, 898, 911, 951, 957, 978, 996, 1005, 1016, 1031, 1045, 1067, 1082, 1103, 1137, 1170, 1186, 1191, 1195, 1222, 1242, 1272, 1280, 1299, 1327, 1339, 1342, 1359, 1368, 1403, 1476, 1479, 1491, 1495, 1496, 1508, 1532, 1635, 1652, 1694, 1780, 3046, 3059, 3066, 3078, 3093, 3126, 3147, 3181, 3183, 3190, 3204, 3211, 3212, 3217
Zero-point energy: 645 kJ/mol
Entropy at 298.15 K (vibrations below 60 cm^-1 counted as 60): 506.7 J/(mol K)
Rotational constants (GHz): 0.855, 0.334, 0.268

30
C13H14O3
H 3.5324 -1.5715 2.1531
C -0.8985 -2.1045 -0.2405
H 4.5882 1.1392 -0.9852
O -1.7409 1.9423 0.7728
C -2.1180 3.2889 1.0750
C 1.5506 -0.1075 -0.1617
H -3.6085 -0.6469 -1.7434
H 5.2570 -0.2695 0.9484
C 1.9176 -0.9041 0.9204
C -2.6892 -0.8843 -1.2272
H -2.1108 3.8923 0.1712
C 2.5221 0.6248 -0.8472
O 0.2804 0.0232 -0.6337
C -2.5237 1.3387 -0.1355
H -3.1132 3.3144 1.5110
C -0.7690 -0.6119 0.0998
H -1.2578 -2.6380 0.6400
C -1.9541 -2.1837 -1.3583
H -1.5003 -2.2546 -2.3491
H -1.3783 3.6458 1.7818
H 2.2120 1.2358 -1.6826
C -2.0556 -0.0324 -0.4163
H 0.0622 -2.5288 -0.5234
C 3.8463 0.5650 -0.4481
O -3.4869 1.8605 -0.6410
H -0.6200 -0.4203 1.1624
H -2.6119 -3.0452 -1.2483
C 3.2556 -0.9517 1.3117
C 4.2236 -0.2240 0.6375
H 1.1888 -1.4922 1.4564

**COC(=O)C1=CCC[C@H]1P(C)C, C9H15O2P**

Frequencies (harmonic, cm-1): 40, 50, 95, 116, 147, 159, 162, 192, 210, 225, 239, 254, 266, 298, 340, 398, 483, 508, 626, 692, 725, 734, 774, 785, 826, 848, 869, 888, 901, 917, 936, 966, 972, 997, 1042, 1054, 1125, 1149, 1185, 1214, 1228, 1232, 1259, 1287, 1316, 1325, 1331, 1338, 1390, 1460, 1468, 1475, 1479, 1481, 1482, 1496, 1499, 1509, 1660, 1768, 3024, 3033, 3036, 3046, 3061, 3064, 3090, 3102, 3112, 3121, 3126, 3131, 3145, 3178, 3220
Zero-point energy: 594 kJ/mol
Entropy at 298.15 K (vibrations below 60 cm^-1 counted as 60): 486.8 J/(mol K)
Rotational constants (GHz): 1.202, 0.602, 0.450

27
C9H15O2P
C 0.1286 -0.4767 -0.8741
H 1.5716 1.2895 1.3796
C 2.6821 -0.0977 -1.9482
O 0.1115 -1.0685 2.0433
H 3.1399 1.3701 0.5847
H 0.6158 -1.4253 -0.6410
C -0.9324 -0.1219 0.1347
H 2.3233 -0.3072 -2.9551
C -1.6748 -0.1571 3.7103
H -2.8782 0.7770 0.0888
H -0.7497 0.2337 4.1262
H -1.7078 -1.2317 3.8694
H -2.7641 0.1793 -2.4703
H -2.5326 0.3253 4.1641
H 2.4164 -0.2113 0.9703
C 2.2086 0.8061 0.6409
C -0.7797 -0.4010 1.5729
C -2.0136 0.4156 -0.4472
P 1.4202 0.8600 -1.0149
C -0.6913 -0.5152 -2.1819
C -1.8556 0.4621 -1.9400
H -1.5968 1.4763 -2.2551
H -0.1052 -0.2598 -3.0645
O -1.7600 0.1436 2.3145
H -1.0885 -1.5218 -2.3210
H 2.9207 -1.0395 -1.4511
H 3.5915 0.4961 -2.0352

**COC(=O)C1=CCC[C@H]1[N+](=O)[O-], C7H9NO4**

Frequencies (harmonic, cm-1): 30, 48, 69, 109, 130, 150, 192, 240, 264, 316, 372, 415, 429, 535, 633, 723, 772, 774, 798, 828, 882, 913, 928, 944, 980, 1022, 1052, 1072, 1132, 1187, 1191, 1222, 1242, 1267, 1293, 1327, 1337, 1342, 1376, 1407, 1478, 1480, 1497, 1497, 1508, 1615, 1694, 1789, 3052, 3069, 3078, 3100, 3133, 3153, 3155, 3186, 3217
Zero-point energy: 429 kJ/mol
Entropy at 298.15 K (vibrations below 60 cm^-1 counted as 60): 448.3 J/(mol K)
Rotational constants (GHz): 1.328, 0.834, 0.591

21
C7H9NO4
H -1.1296 2.7890 0.6791
O -0.1559 0.7111 2.8079
H 0.2197 2.8916 -0.4446
H -1.4066 2.4357 -2.1001
O -1.7872 0.0492 1.5410
C -0.0346 -0.0195 -0.6103
O 1.2412 -1.5561 0.5622
C 0.0923 0.9795 0.5000
H 2.5958 -2.9868 -0.0926
N -0.6772 0.5250 1.7217
H 1.0975 -3.6241 0.6068
O 0.5575 -2.1504 -1.5000
C -0.8641 0.4094 -1.5657
C 0.6039 -1.3497 -0.6012
H 2.3117 -2.8549 1.6677
C -0.5715 2.2410 -0.0766
H -1.1193 -0.1759 -2.4371
H -2.4863 1.6423 -0.9635
C -1.4391 1.7549 -1.2506
C 1.8520 -2.8465 0.6869
H 1.0995 1.1350 0.8691

**COC(=O)[C@H]1CCC=C1CN, C8H13NO2**

Frequencies (harmonic, cm-1): 30, 89, 96, 122, 156, 168, 216, 250, 279, 308, 312, 367, 405, 539, 632, 646, 749, 789, 824, 844, 870, 904, 918, 936, 967, 1010, 1036, 1057, 1063, 1076, 1172, 1176, 1182, 1185, 1209, 1232, 1255, 1264, 1292, 1320, 1333, 1376, 1389, 1426, 1477, 1488, 1495, 1504, 1507, 1510, 1654, 1711, 1783, 2997, 3040, 3047, 3062, 3063, 3084, 3093, 3116, 3144, 3177, 3190, 3500, 3594
Zero-point energy: 543 kJ/mol
Entropy at 298.15 K (vibrations below 60 cm^-1 counted as 60): 438.4 J/(mol K)
Rotational constants (GHz): 1.512, 0.964, 0.697

24
C8H13NO2
H -2.6011 0.1589 -1.4085
H 3.0956 -2.0806 0.1010
C -0.2808 0.2012 2.0343
O 1.6812 0.0322 -0.4018
H -1.1764 -0.1351 -3.2699
C -0.1735 1.7281 1.8818
C -0.8789 1.9789 0.5788
N -0.7681 -0.0220 -2.3525
C 2.2780 -2.5069 -0.4749
H 2.2675 -3.5869 -0.3856
H -1.1409 -1.2074 0.5737
H -1.1648 -0.0451 2.6210
C -1.6720 0.7301 -1.4797
O 1.0194 -2.0651 0.0408
C -1.0662 0.8589 -0.1216
H 0.8672 2.0522 1.8113
H 0.5820 -0.2432 2.5279
H -1.1552 2.9656 0.2321
H 0.1028 0.4820 -2.4632
C 0.8423 -0.7357 0.0014
H -1.9291 1.7277 -1.8512
C -0.4881 -0.3364 0.5973
H 2.3823 -2.2081 -1.5147
H -0.6233 2.2568 2.7222

**COC(=O)[C@H]1CCC=C1Oc1ccccc1, C13H14O3**

Frequencies (harmonic, cm-1): 22, 29, 38, 74, 87, 122, 154, 169, 221, 240, 247, 280, 340, 402, 415, 420, 497, 542, 596, 622, 645, 678, 708, 725, 785, 795, 812, 836, 844, 850, 903, 927, 933, 958, 986, 993, 1003, 1019, 1043, 1043, 1065, 1075, 1091, 1166, 1171, 1180, 1186, 1190, 1210, 1232, 1247, 1266, 1275, 1308, 1319, 1334, 1348, 1373, 1403, 1478, 1489, 1494, 1497, 1508, 1511, 1528, 1641, 1645, 1706, 1787, 3032, 3066, 3069, 3083, 3096, 3122, 3148, 3180, 3184, 3191, 3200, 3207, 3213, 3222
Zero-point energy: 644 kJ/mol
Entropy at 298.15 K (vibrations below 60 cm^-1 counted as 60): 507.7 J/(mol K)
Rotational constants (GHz): 1.045, 0.305, 0.272

30
C13H14O3
H -2.0029 0.9303 3.7194
C 1.2013 -0.0697 4.1802
C -1.0223 0.5409 3.4849
H -0.2829 0.7566 5.4902
C -0.7394 0.1337 2.1876
C 1.4988 -0.4777 2.8824
H 1.2896 -1.2825 -1.9689
C 0.8114 2.0202 -1.6705
O -0.8822 -1.7138 -2.9933
H 2.4673 -0.8793 2.6226
C 0.8261 0.0936 -0.3588
H 0.9755 1.9996 0.6159
C -2.2217 -2.1087 -3.3103
H -2.6923 -2.5690 -2.4459
C 1.0198 0.8093 -2.6013
C 0.9167 1.4228 -0.2941
O -1.7392 -0.4213 -1.3704
H -0.1729 2.4711 -1.8181
C 0.6514 -0.4279 -1.7505
H 2.0712 0.7344 -2.8723
H 0.4414 0.8689 -3.5214
C 0.5240 -0.3709 1.9046
C -0.7867 -0.8401 -1.9786
H 1.5531 2.7972 -1.8545
H -2.8074 -1.2456 -3.6164
C -0.0549 0.4410 4.4825
H -2.1313 -2.8194 -4.1233
H 1.9537 -0.1517 4.9518
O 0.8064 -0.8389 0.6322
H -1.4716 0.1970 1.3942